# Bird cut from calcium oxide, Ca16O16, heated, 1.5 ps at each temperature, computed

| temperature (K) | bonds left from before heating | pieces | outcome |
| --- | --- | --- | --- |
| 300 | 96% | 1 | bends but holds |
| 700 | 96% | 1 | bends but holds |
| 1100 | 91% | 1 | bends but holds |
| 1600 | 82% | 1 | rearranges |
| 2200 | 76% | 1 | rearranges |


# Car cut from copper, Cu50

Root-mean-square spreads of the atoms along three axes (Å): as cut 4.5 × 3.0 × 2.5, relaxed 2.5 × 2.4 × 2.0

Energy released: 26.8 eV, error not measured


# Chain link cut from copper chloride, Cu21Cl21

Root-mean-square spreads of the atoms along three axes (Å): as cut 5.0 × 4.8 × 1.1, relaxed 3.7 × 3.0 × 1.4

Energy released: 21.3 eV, ±2%


# Six-legged bug cut from silicon carbide, C14H36Si16, heated, 1.5 ps at each temperature

| temperature (K) | bonds left from before heating | pieces | outcome |
| --- | --- | --- | --- |
| 300 | 100% | 1 | holds its shape |
| 700 | 100% | 1 | holds its shape |
| 1100 | 100% | 1 | holds its shape |
| 1600 | 100% | 1 | holds its shape |
| 2200 | 100% | 1 | holds its shape |


# Spider cut from calcium oxide, Ca14O14, heated, 1.5 ps at each temperature

| temperature (K) | bonds left from before heating | pieces | outcome |
| --- | --- | --- | --- |
| 300 | 100% | 1 | bends but holds |
| 700 | 100% | 1 | bends but holds |
| 1100 | 98% | 1 | bends but holds |
| 1600 | 94% | 1 | folds up |
| 2200 | 90% | 1 | bends but holds |

Relaxed (Å):
O (-0.57, -0.40, 0.04); Ca (-0.45, 1.73, -0.51); O (-1.33, 3.27, 0.93); O (-0.33, 5.63, 2.40); Ca (-1.39, 3.88, 2.83); Ca (1.66, 6.21, 2.39); O (1.88, -1.44, -1.47); O (0.02, 0.86, -2.76); Ca (-0.24, -1.18, -1.88); Ca (0.45, 2.82, -3.54); O (0.10, 3.88, -1.70); Ca (-0.32, 5.01, 0.10); Ca (1.57, -0.62, 0.64); Ca (2.29, 0.56, -2.33); O (1.91, 1.59, -0.20); O (2.64, 2.74, -3.17); Ca (2.23, 3.60, -1.08); O (2.15, 5.43, 0.47); Ca (4.32, 5.33, 0.45); O (3.73, -0.66, 0.97); Ca (4.13, 1.30, 0.30); O (4.55, 3.59, -0.68); O (5.54, -3.23, -1.59); Ca (4.20, -1.68, -1.00); O (4.50, 0.60, -1.80); Ca (4.76, 2.51, -2.65); O (8.51, -4.64, -3.86); Ca (6.98, -4.39, -2.30)


# Stick-man cut from diamond, C50H62, heated, 1.5 ps at each temperature

| temperature (K) | bonds left from before heating | pieces | outcome |
| --- | --- | --- | --- |
| 300 | 100% | 1 | holds its shape |
| 700 | 100% | 1 | holds its shape |
| 1100 | 100% | 1 | holds its shape |
| 1600 | 100% | 1 | holds its shape |
| 2200 | 100% | 1 | holds its shape |